# Calculated effects of one substituent (isolated molecules, 298.15 K, ±0.02 eV)

## Deprotonation enthalpy

{"substituent": "methyl", "molecule": "CCNC(=O)CC", "product": "C[CH-]C(=O)NCC", "deprotonation_enthalpy_ev": 16.378}
{"substituent": "methoxy", "molecule": "CCC(=O)NCOC", "product": "C[CH-]C(=O)NCOC", "deprotonation_enthalpy_ev": 16.127}
{"substituent": "acetamido", "molecule": "CCC(=O)NCNC(C)=O", "product": "C[CH-]C(=O)NCNC(C)=O", "deprotonation_enthalpy_ev": 15.927}
{"substituent": "nitro", "molecule": "CCC(=O)NC[N+](=O)[O-]", "product": "C[CH-]C(=O)NC[N+](=O)[O-]", "deprotonation_enthalpy_ev": 15.744}
{"substituent": "methoxycarbonyl", "molecule": "CCC(=O)NCC(=O)OC", "product": "C[CH-]C(=O)NCC(=O)OC", "deprotonation_enthalpy_ev": 16.207}
{"substituent": "carbamoyl", "molecule": "CCC(=O)NCC(N)=O", "product": "C[CH-]C(=O)NCC(N)=O", "deprotonation_enthalpy_ev": 15.806}
{"substituent": "vinyl", "molecule": "C=CCNC(=O)CC", "product": "C=CCNC(=O)[CH-]C", "deprotonation_enthalpy_ev": 16.264}
{"substituent": "tert-butyl", "molecule": "CCC(=O)NCC(C)(C)C", "product": "C[CH-]C(=O)NCC(C)(C)C", "deprotonation_enthalpy_ev": 16.328}
{"substituent": "trifluoromethyl", "molecule": "CCC(=O)NCC(F)(F)F", "product": "C[CH-]C(=O)NCC(F)(F)F", "deprotonation_enthalpy_ev": 15.968}
{"substituent": "cyclopropyl", "molecule": "CCC(=O)NCC1CC1", "product": "C[CH-]C(=O)NCC1CC1", "deprotonation_enthalpy_ev": 16.335}
{"substituent": "acetyl", "molecule": "CCC(=O)NCC(C)=O", "product": "C[CH-]C(=O)NCC(C)=O", "deprotonation_enthalpy_ev": 16.116}
{"substituent": "acetoxy", "molecule": "CCC(=O)NCOC(C)=O", "product": "C[CH-]C(=O)NCOC(C)=O", "deprotonation_enthalpy_ev": 16.040}

{"substituent": "cyclopropyl", "molecule": "CC(CC(=O)O)CC1CC1", "product": "CC([CH-]C(=O)O)CC1CC1", "deprotonation_enthalpy_ev": 15.918}
{"substituent": "isopropyl", "molecule": "CC(C)CC(C)CC(=O)O", "product": "CC(C)CC(C)[CH-]C(=O)O", "deprotonation_enthalpy_ev": 15.897}
{"substituent": "formyl", "molecule": "CC(CC=O)CC(=O)O", "product": "CC([CH-]C(=O)O)CC=O", "deprotonation_enthalpy_ev": 15.638}
{"substituent": "fluoro", "molecule": "CC(CF)CC(=O)O", "product": "CC([CH-]C(=O)O)CF", "deprotonation_enthalpy_ev": 15.679}
{"substituent": "amino", "molecule": "CC(CN)CC(=O)O", "product": "CC([CH-]C(=O)O)CN", "deprotonation_enthalpy_ev": 15.886}
{"substituent": "acetyl", "molecule": "CC(=O)CC(C)CC(=O)O", "product": "CC(=O)CC(C)[CH-]C(=O)O", "deprotonation_enthalpy_ev": 15.667}
{"substituent": "bromo", "molecule": "CC(CBr)CC(=O)O", "product": "CC([CH-]C(=O)O)CBr", "deprotonation_enthalpy_ev": 15.524}
{"substituent": "mercapto", "molecule": "CC(CS)CC(=O)O", "product": "CC([CH-]C(=O)O)CS", "deprotonation_enthalpy_ev": 15.687}
{"substituent": "ethyl", "molecule": "CCCC(C)CC(=O)O", "product": "CCCC(C)[CH-]C(=O)O", "deprotonation_enthalpy_ev": 15.898}
{"substituent": "hydroxymethyl", "molecule": "CC(CCO)CC(=O)O", "product": "CC([CH-]C(=O)O)CCO", "deprotonation_enthalpy_ev": 15.564}
{"substituent": "dimethylamino", "molecule": "CC(CC(=O)O)CN(C)C", "product": "CC([CH-]C(=O)O)CN(C)C", "deprotonation_enthalpy_ev": 15.966}
{"substituent": "acetamido", "molecule": "CC(=O)NCC(C)CC(=O)O", "product": "CC(=O)NCC(C)[CH-]C(=O)O", "deprotonation_enthalpy_ev": 15.412}

## Proton affinity

{"substituent": "sulfooxy", "molecule": "CCOC(=O)COS(=O)(=O)O", "product": "CC[OH+]C(=O)COS(=O)(=O)O", "proton_affinity_ev": 7.806}
{"substituent": "tert-butyl", "molecule": "CCOC(=O)CC(C)(C)C", "product": "CC[OH+]C(=O)CC(C)(C)C", "proton_affinity_ev": 8.092}
{"substituent": "H", "molecule": "CCOC(C)=O (ethyl acetate)", "product": "CC[OH+]C(C)=O", "proton_affinity_ev": 7.812}
{"substituent": "chloro", "molecule": "CCOC(=O)CCl", "product": "CC[OH+]C(=O)CCl", "proton_affinity_ev": 7.730}
{"substituent": "ethynyl", "molecule": "C#CCC(=O)OCC", "product": "C#CCC(=O)[OH+]CC", "proton_affinity_ev": 7.666}
{"substituent": "methoxy", "molecule": "CCOC(=O)COC", "product": "CC[OH+]C(=O)COC", "proton_affinity_ev": 8.170}
{"substituent": "isopropyl", "molecule": "CCOC(=O)CC(C)C", "product": "CC[OH+]C(=O)CC(C)C", "proton_affinity_ev": 7.998}
{"substituent": "vinyl", "molecule": "C=CCC(=O)OCC", "product": "C=CCC(=O)[OH+]CC", "proton_affinity_ev": 7.860}
{"substituent": "bromo", "molecule": "CCOC(=O)CBr", "product": "CC[OH+]C(=O)CBr", "proton_affinity_ev": 7.756}
{"substituent": "isopropenyl", "molecule": "C=C(C)CC(=O)OCC", "product": "C=C(C)CC(=O)[OH+]CC", "proton_affinity_ev": 8.123}
{"substituent": "trifluoromethyl", "molecule": "CCOC(=O)CC(F)(F)F", "product": "CC[OH+]C(=O)CC(F)(F)F", "proton_affinity_ev": 7.386}
{"substituent": "mercapto", "molecule": "CCOC(=O)CS", "product": "CC[OH+]C(=O)CS", "proton_affinity_ev": 7.936}